# Conformers, computed (gas phase, atoms numbered as in the SMILES, hydrogens last, ±0.004 eV)

## C#CCCC(N)=O

conformer: shape | relative energy (eV)
- 1: C2-C3-C4-C5 180°; C3-C4-C5-N6 180°; C4-C5-N6-H13 5° | 0.000
- 2: C2-C3-C4-C5 -74°; C3-C4-C5-N6 54°; C4-C5-N6-H13 -7° | 0.008
- 3: C2-C3-C4-C5 -71°; C3-C4-C5-N6 84°; C4-C5-N6-H13 -168° | 0.009
- 4: C2-C3-C4-C5 69°; C3-C4-C5-N6 -131°; C4-C5-N6-H13 174° | 0.010

## CC(C)(C)CC(N)=O

- 1: C1-C2-C5-C6 66°; C2-C5-C6-N7 107°; C5-C6-N7-H20 -175° | 0.000
- 2: C1-C2-C5-C6 61°; C2-C5-C6-N7 180°; C5-C6-N7-H20 175° | 0.024